# Bond dissociation enthalpies of CN1CCOC(CN)C1 (computed, isolated molecules, 298.15 K, ±2 kJ/mol)

{"bond": "C-N", "radicals_formed": "methyl radical ([CH3]) + NCC1C[N]CCO1", "bond_dissociation_enthalpy_kj_per_mol": 335.7}
{"bond": "C-C", "radicals_formed": "CN1C[CH]OCC1 + [CH2]N", "bond_dissociation_enthalpy_kj_per_mol": 345.4}
{"bond": "C-N", "radicals_formed": "[CH2]C1CN(C)CCO1 + amino radical ([NH2])", "bond_dissociation_enthalpy_kj_per_mol": 364.8}
{"bond": "C-H", "radicals_formed": "[CH2]N1CCOC(CN)C1 + hydrogen atom ([H])", "bond_dissociation_enthalpy_kj_per_mol": 389.9}
{"bond": "C-H", "radicals_formed": "CN1[CH]COC(CN)C1 + hydrogen atom ([H])", "bond_dissociation_enthalpy_kj_per_mol": 389.5}
{"bond": "C-H", "radicals_formed": "CN1C[CH]OC(CN)C1 + hydrogen atom ([H])", "bond_dissociation_enthalpy_kj_per_mol": 419.1}
{"bond": "C-H", "radicals_formed": "CN1CCO[C](CN)C1 + hydrogen atom ([H])", "bond_dissociation_enthalpy_kj_per_mol": 403.6}
{"bond": "C-H", "radicals_formed": "CN1CCOC([CH]N)C1 + hydrogen atom ([H])", "bond_dissociation_enthalpy_kj_per_mol": 385.2}
{"bond": "N-H", "radicals_formed": "CN1CCOC(C[NH])C1 + hydrogen atom ([H])", "bond_dissociation_enthalpy_kj_per_mol": 420.1}
{"bond": "C-H", "radicals_formed": "CN1[CH]C(CN)OCC1 + hydrogen atom ([H])", "bond_dissociation_enthalpy_kj_per_mol": 388.3}